Relaxed molecules: calculated positions (Å); atoms in the order of the SMILES, hydrogens last

atom	x (Å)	y (Å)	z (Å)
C1	1.08	2.28	0.20
C2	1.06	0.95	0.30
C3	2.05	0.20	1.10
C4	2.44	0.49	2.35
C5	1.94	1.59	3.23
C6	0.05	0.14	-0.41
C7	-0.47	0.54	-1.65
C8	-1.44	-0.21	-2.29
C9	-1.89	-1.40	-1.72
C10	-2.91	-2.21	-2.45
F11	-3.40	-3.21	-1.71
F12	-3.95	-1.46	-2.85
F13	-2.40	-2.76	-3.56
C14	-1.38	-1.82	-0.50
C15	-0.41	-1.06	0.14
H16	1.86	2.86	0.68
H17	0.33	2.82	-0.37
H18	2.47	-0.67	0.63
H19	3.20	-0.16	2.79
H20	1.02	2.03	2.85
H21	2.68	2.39	3.31
H22	1.76	1.22	4.24
H23	-0.10	1.44	-2.12
H24	-1.83	0.10	-3.25
H25	-1.74	-2.73	-0.05
H26	-0.02	-1.38	1.10

Bonds of each atom but hydrogen, with their lengths:
C1: C2 1.33, H16 1.08, H17 1.09
C2: C1 1.33, C3 1.48, C6 1.48
C3: C2 1.48, C4 1.34, H18 1.07
C4: C3 1.34, C5 1.49, H19 1.09
C5: C4 1.49, H20 1.09, H21 1.09, H22 1.09
C6: C2 1.48, C7 1.40, C15 1.40
C7: C6 1.40, C8 1.38, H23 1.08
C8: C7 1.38, C9 1.39, H24 1.08
C9: C8 1.39, C10 1.49, C14 1.39
C10: C9 1.49, F11 1.34, F12 1.34, F13 1.34
F11: C10 1.34
F12: C10 1.34
F13: C10 1.34
C14: C9 1.39, C15 1.39, H25 1.08
C15: C6 1.40, C14 1.39, H26 1.08

Double bonds: C1=C2, C3=C4
Aromatic bonds: C6:C7, C6:C15, C7:C8, C8:C9, C9:C14, C14:C15

C3=C4 Z: C2 and C5 on the same side

SMILES: C=C(/C=C\C)c1ccc(C(F)(F)F)cc1

---

atom	x (Å)	y (Å)	z (Å)
O1	0.13	0.91	-1.91
C2	-0.32	0.19	-0.99
C3	0.30	0.09	0.28
C4	1.44	0.82	0.46
O5	1.97	1.59	-0.44
O6	2.07	0.75	1.65
C7	3.24	1.44	1.86
F8	3.61	1.16	3.09
F9	4.19	1.05	1.03
F10	3.08	2.75	1.74
C11	-1.57	-0.57	-1.31
O12	-1.92	-1.41	-0.20
C13	-3.11	-2.01	-0.31
F14	-4.12	-1.14	-0.36
F15	-3.28	-2.78	0.75
F16	-3.20	-2.77	-1.41
H17	-0.09	-0.53	1.06
H18	1.34	1.48	-1.25
H19	-2.37	0.14	-1.52
H20	-1.40	-1.18	-2.20

Bonds of each atom but hydrogen, with their lengths:
O1: C2 1.25
C2: O1 1.25, C3 1.42, C11 1.50
C3: C2 1.42, C4 1.37, H17 1.07
C4: C3 1.37, O5 1.30, O6 1.35
O5: C4 1.30, H18 1.03
O6: C4 1.35, C7 1.37
C7: O6 1.37, F8 1.31, F9 1.32, F10 1.33
F8: C7 1.31
F9: C7 1.32
F10: C7 1.33
C11: C2 1.50, O12 1.44, H19 1.09, H20 1.09
O12: C11 1.44, C13 1.34
C13: O12 1.34, F14 1.33, F15 1.32, F16 1.34
F14: C13 1.33
F15: C13 1.32
F16: C13 1.34

Double bonds: O1=C2, C3=C4

C3=C4 E: C2 and O6 on opposite sides

SMILES: O=C(/C=C(\O)OC(F)(F)F)COC(F)(F)F